Calculated positions (nm), relaxed molecules. Atoms in the order of the SMILES, hydrogens last

## O=C1C[C@H](O)C(=O)N1

atom,x (nm),y (nm),z (nm)
O1,-0.1328,0.2390,-0.0055
C2,-0.0715,0.1358,-0.0088
C3,-0.0836,0.0163,0.0837
C4,-0.0017,-0.0933,0.0172
O5,0.0785,-0.1625,0.1090
C6,0.0833,-0.0191,-0.0856
O7,0.1801,-0.0636,-0.1420
N8,0.0288,0.1063,-0.1009
H9,-0.1880,-0.0085,0.1003
H10,-0.0384,0.0426,0.1793
H11,-0.0665,-0.1619,-0.0385
H12,0.1488,-0.2053,0.0590
H13,0.0631,0.1740,-0.1671

## C/N=C(/CCl)CCO

atom,x (nm),y (nm),z (nm)
C1,0.1151,0.1638,-0.1571
N2,-0.0221,0.1359,-0.1170
C3,-0.0432,0.0586,-0.0183
C4,-0.1874,0.0323,0.0139
Cl5,-0.2255,0.0796,0.1829
C6,0.0614,-0.0078,0.0682
C7,0.0283,-0.1518,0.1019
O8,0.0139,-0.2216,-0.0212
H9,0.1638,0.0739,-0.1952
H10,0.1134,0.2379,-0.2366
H11,0.1749,0.2032,-0.0748
H12,-0.2501,0.0915,-0.0516
H13,-0.2116,-0.0732,0.0053
H14,0.0703,0.0484,0.1615
H15,0.1580,-0.0048,0.0183
H16,-0.0635,-0.1574,0.1609
H17,0.1096,-0.1942,0.1614
H18,-0.0053,-0.3136,-0.0022

## C[C@H](O)CC(=O)O

atom,x (nm),y (nm),z (nm)
C1,0.0647,0.1917,-0.0519
C2,-0.0268,0.0798,-0.0077
O3,-0.0660,0.1083,0.1254
C4,0.0434,-0.0550,-0.0161
C5,-0.0453,-0.1687,0.0255
O6,-0.1507,-0.1579,0.0834
O7,0.0061,-0.2882,-0.0079
H8,0.0132,0.2870,-0.0433
H9,0.1532,0.1947,0.0115
H10,0.0959,0.1779,-0.1554
H11,-0.1151,0.0770,-0.0725
H12,-0.1272,0.0385,0.1512
H13,0.0799,-0.0748,-0.1170
H14,0.1303,-0.0552,0.0502
H15,-0.0557,-0.3550,0.0246

## N/N=C\C=C\[C@H]1CO1

atom,x (nm),y (nm),z (nm)
N1,0.0883,-0.2846,-0.1628
N2,0.1308,-0.2738,-0.0317
C3,0.0999,-0.1667,0.0324
C4,0.0243,-0.0527,-0.0169
C5,0.0047,0.0571,0.0573
C6,-0.0757,0.1714,0.0121
C7,-0.1490,0.2550,0.1077
O8,-0.0271,0.3011,0.0501
H9,0.1429,-0.3563,-0.2075
H10,0.0944,-0.1984,-0.2155
H11,0.1336,-0.1638,0.1354
H12,-0.0214,-0.0583,-0.1150
H13,0.0488,0.0653,0.1561
H14,-0.1129,0.1663,-0.0897
H15,-0.1436,0.2313,0.2132
H16,-0.2381,0.3068,0.0747